# Computed reaction enthalpies from bond strengths (gas phase, 298.15 K, bond dissociation enthalpies in kcal/mol, ±0.5 kcal/mol)

COC(=O)c1ccc(CO)s1 + chlorine (ClCl) -> hydrogen chloride (Cl) + COC(=O)c1cc(Cl)c(CO)s1
Broken: H-C in COC(=O)c1ccc(CO)s1 115.8, Cl-Cl in chlorine (ClCl) 57.8
Formed: H-Cl in hydrogen chloride (Cl) 103.0, C-Cl in COC(=O)c1cc(Cl)c(CO)s1 98.5
ΔH = 173.6 - 201.5 = -27.9 kcal/mol

COc1ccc(C(C)C)s1 + hydrogen bromide (Br) -> COc1ccc(C(C)Br)s1 + methane (C)
Broken: C-C in COc1ccc(C(C)C)s1 73.1, Br-H in hydrogen bromide (Br) 87.2
Formed: C-Br in COc1ccc(C(C)Br)s1 55.1, C-H in methane (C) 104.7
ΔH = 160.3 - 159.8 = 0.5 kcal/mol

COc1ccc(C)s1 + hydrogen fluoride (F) -> COc1ccc(F)s1 + methane (C)
Broken: C-C in COc1ccc(C)s1 108.3, F-H in hydrogen fluoride (F) 136.3
Formed: C-F in COc1ccc(F)s1 123.7, C-H in methane (C) 104.7
ΔH = 244.6 - 228.4 = 16.2 kcal/mol

COc1ccc(F)s1 + water (O) -> Oc1ccc(F)s1 + methanol (CO)
Broken: C-O in COc1ccc(F)s1 102.1, O-H in water (O) 118.6
Formed: C-O in Oc1ccc(F)s1 110.1, O-H in methanol (CO) 104.7
ΔH = 220.7 - 214.8 = 5.9 kcal/mol

COc1ccc(OC)s1 + hydrogen ([H][H]) -> methanol (CO) + 2-methoxythiophene (COc1cccs1)
Broken: O-C in COc1ccc(OC)s1 101.8, H-H in hydrogen ([H][H]) 104.1
Formed: O-H in methanol (CO) 104.7, C-H in 2-methoxythiophene (COc1cccs1) 117.9
ΔH = 205.9 - 222.6 = -16.7 kcal/mol

COc1ccc(S)s1 + hydrogen peroxide (OO) -> Oc1ccc(S)s1 + methyl hydroperoxide (COO)
Broken: C-O in COc1ccc(S)s1 102.1, O-O in hydrogen peroxide (OO) 50.1
Formed: C-O in Oc1ccc(S)s1 110.2, O-O in methyl hydroperoxide (COO) 44.1
ΔH = 152.2 - 154.3 = -2.1 kcal/mol